Heats of reaction, computed (isolated molecules, 298.15 K, ±0.5 to 1 kcal/mol):

reaction: type | reaction enthalpy (kcal/mol) | ΔG (kcal/mol)
- CC(C)COC(=N)CS(C)=O + C (methane) ⇌ CCC (propane) + CCOC(=N)CS(C)=O: exchange of groups with methane | 4.6 | 2.6
- CC(C)COC(=N)CS(C)=O + [H][H] (hydrogen) ⇌ CC(C)COC(N)CS(C)=O: hydrogenation of the C=N bond | -12.3 | -3.7
- CC(C)COC(=N)Cc1ccc(C(F)(F)F)cc1 + ClCl (chlorine) ⇌ CC(C)C(Cl)OC(=N)Cc1ccc(C(F)(F)F)cc1 + Cl (hydrogen chloride): chlorination of a saturated carbon | -31.3 | -30.2
- CC(C)COC(=N)Cc1ccc(C(F)(F)F)cc1 + C (methane) ⇌ CC(C)COC=N + CCc1ccc(C(F)(F)F)cc1: exchange of groups with methane | 8.5 | 5.4
- CCC(=N)OC + ClCl (chlorine) ⇌ COC(=N)C(C)Cl + Cl (hydrogen chloride): chlorination of a saturated carbon | -29.4 | -28.5
- CCC(=N)OC + ClCl (chlorine) ⇌ COC(=N)CCCl + Cl (hydrogen chloride): chlorination of a saturated carbon | -28.2 | -27.5
- CCC(=N)OCC#N + ClCl (chlorine) ⇌ CC(Cl)C(=N)OCC#N + Cl (hydrogen chloride): chlorination of a saturated carbon | -28.7 | -27.7
- CCC(=N)OCC#N + C (methane) ⇌ CCC (propane) + N#CCOC=N: exchange of groups with methane | 8.6 | 7.2
- CCC(=N)OCCC(=O)O + C (methane) ⇌ CCC(=N)OC + CCC(=O)O (propionic acid): exchange of groups with methane | 4.9 | 1.0
- CCC(=N)OCCC(=O)O + ClCl (chlorine) ⇌ CCC(=N)OCC(Cl)C(=O)O + Cl (hydrogen chloride): chlorination of a saturated carbon | -24.9 | -25.2
- CCC(=N)OCS + ClCl (chlorine) ⇌ N=C(CCCl)OCS + Cl (hydrogen chloride): chlorination of a saturated carbon | -28.0 | -27.1
- CCC(=N)OCS + C (methane) ⇌ CC (ethane) + CC(=N)OCS: exchange of groups with methane | 2.2 | 1.4
- CCCC(=N)OCS + [H][H] (hydrogen) ⇌ CCCC(N)OCS: hydrogenation of the C=N bond | -12.2 | -4.0
- CCCC(=N)OCS + ClCl (chlorine) ⇌ CC(Cl)CC(=N)OCS + Cl (hydrogen chloride): chlorination of a saturated carbon | -30.7 | -29.9
- CCCOC(=N)CCC + C (methane) ⇌ CCC (propane) + CCCOC(C)=N: exchange of groups with methane | 2.4 | 0.1
- CCCOC(=N)CCC + [H][H] (hydrogen) ⇌ CCCOC(N)CCC: hydrogenation of the C=N bond | -12.8 | -4.3
- CCCOC(=N)CCN + ClCl (chlorine) ⇌ CCCOC(=N)C(Cl)CN + Cl (hydrogen chloride): chlorination of a saturated carbon | -29.1 | -28.4
- CCCOC(=N)CCN + ClCl (chlorine) ⇌ CCCOC(=N)CC(N)Cl + Cl (hydrogen chloride): chlorination of a saturated carbon | -34.8 | -34.0
- CCCOC(C)=N + C (methane) ⇌ CCC (propane) + COC(C)=N: exchange of groups with methane | 5.5 | 4.0
- CCCOC(C)=N + C (methane) ⇌ CC (ethane) + CCCOC=N: exchange of groups with methane | 8.5 | 8.1
- CCOC(=N)CC(C)C + [H][H] (hydrogen) ⇌ CCOC(N)CC(C)C: hydrogenation of the C=N bond | -12.5 | -4.0
- CCOC(=N)CC(C)C + ClCl (chlorine) ⇌ CCOC(=N)CC(C)CCl + Cl (hydrogen chloride): chlorination of a saturated carbon | -28.2 | -27.3
- CCOC(=N)CN + ClCl (chlorine) ⇌ N=C(CN)OCCCl + Cl (hydrogen chloride): chlorination of a saturated carbon | -29.9 | -28.7
- CCOC(=N)CN + [H][H] (hydrogen) ⇌ CCOC(N)CN: hydrogenation of the C=N bond | -14.5 | -5.6